Relaxed molecules: calculated positions (Å); atoms in the order of the SMILES, hydrogens last

atom  x (Å)   y (Å)   z (Å)
C1    -0.999  2.671   -0.659
S2    -2.327  1.538   -1.116
C3    -2.419  0.531   0.383
C4    -1.122  -0.167  0.768
C5    -0.511  -0.995  -0.345
Cl6   -1.566  -2.382  -0.748
N7    0.789   -1.515  0.000
C8    1.892   -0.736  -0.141
C9    3.208   -1.388  0.193
O10   1.813   0.423   -0.518
H11   -1.238  3.183   0.271
H12   -0.938  3.405   -1.458
H13   -0.044  2.156   -0.580
H14   -2.756  1.155   1.210
H15   -3.200  -0.202  0.178
H16   -0.367  0.570   1.045
H17   -1.294  -0.808  1.635
H18   -0.422  -0.400  -1.250
H19   0.862   -2.460  0.329
H20   3.831   -1.374  -0.698
H21   3.101   -2.412  0.542
H22   3.704   -0.794  0.957

Bonds of each atom but hydrogen, with their lengths:
C1: S2 1.804, H11 1.088, H12 1.087, H13 1.088
S2: C1 1.804, C3 1.808
C3: S2 1.808, C4 1.522, H14 1.089, H15 1.091
C4: C3 1.522, C5 1.516, H16 1.091, H17 1.092
C5: C4 1.516, Cl6 1.789, N7 1.442, H18 1.087
Cl6: C5 1.789
N7: C5 1.442, C8 1.358, H19 1.003
C8: N7 1.358, C9 1.506, O10 1.221
C9: C8 1.506, H20 1.087, H21 1.087, H22 1.087
O10: C8 1.221

Double bond: C8=O10

SMILES: CSCC[C@H](Cl)NC(C)=O

atom  x (Å)   y (Å)   z (Å)
C1    -3.492  -0.483  0.996
C2    -2.601  0.383   0.519
C3    -1.231  -0.010  0.071
O4    -0.309  0.795   0.824
C5    0.956   0.333   0.873
C6    1.977   1.052   1.356
B7    3.388   0.435   1.414
O8    4.488   1.106   1.891
O9    3.588   -0.842  0.968
C10   -1.038  0.218   -1.403
C11   -1.542  -0.819  -2.363
C12   -0.062  -0.626  -2.175
H13   -3.247  -1.530  1.116
H14   -4.486  -0.169  1.281
H15   -2.851  1.431   0.409
H16   -1.058  -1.066  0.304
H17   1.102   -0.681  0.518
H18   1.765   2.062   1.691
H19   4.284   1.992   2.186
H20   4.508   -1.097  1.053
H21   -1.134  1.253   -1.704
H22   -1.988  -1.708  -1.938
H23   -1.991  -0.482  -3.282
H24   0.497   -0.153  -2.967
H25   0.476   -1.393  -1.638

Bonds of each atom but hydrogen, with their lengths:
C1: C2 1.331, H13 1.082, H14 1.081
C2: C1 1.331, C3 1.494, H15 1.083
C3: C2 1.494, O4 1.437, C10 1.504, H16 1.095
O4: C3 1.437, C5 1.348
C5: O4 1.348, C6 1.339, H17 1.084
C6: C5 1.339, B7 1.541, H18 1.085
B7: C6 1.541, O8 1.374, O9 1.367
O8: B7 1.374, H19 0.956
O9: B7 1.367, H20 0.958
C10: C3 1.504, C11 1.500, C12 1.504, H21 1.082
C11: C10 1.500, C12 1.504, H22 1.082, H23 1.077
C12: C10 1.504, C11 1.504, H24 1.079, H25 1.080

Double bonds: C1=C2, C5=C6

SMILES: C=C[C@H](O/C=C/B(O)O)C1CC1

atom  x (Å)   y (Å)   z (Å)
O1    0.323   1.317   0.732
C2    -0.004  0.358   0.070
C3    -1.153  -0.531  0.460
C4    -1.860  -0.042  1.701
F5    -2.909  -0.908  1.982
C6    0.717   0.014   -1.220
C7    2.178   0.366   -1.142
F8    2.758   0.167   -2.354
F9    2.794   -0.468  -0.263
H10   -1.852  -0.594  -0.378
H11   -0.769  -1.543  0.613
H12   -1.194  -0.028  2.559
H13   -2.273  0.954   1.557
H14   0.259   0.593   -2.024
H15   0.619   -1.042  -1.466
H16   2.367   1.388   -0.827

Bonds of each atom but hydrogen, with their lengths:
O1: C2 1.210
C2: O1 1.210, C3 1.504, C6 1.517
C3: C2 1.504, C4 1.510, H10 1.093, H11 1.093
C4: C3 1.510, F5 1.389, H12 1.086, H13 1.088
F5: C4 1.389
C6: C2 1.517, C7 1.505, H14 1.092, H15 1.089
C7: C6 1.505, F8 1.358, F9 1.359, H16 1.086
F8: C7 1.358
F9: C7 1.359

Double bond: O1=C2

SMILES: O=C(CCF)CC(F)F